Bonds broken and formed, calculated (isolated molecules, 298.15 K, bond dissociation enthalpies in kJ/mol, ±2 kJ/mol):

COCC(O)CC=O + O -> COC(O)C(O)CC=O + [H][H]; broken C-H in COCC(O)CC=O 405.2, O-H in O 496.4; formed C-O in COC(O)C(O)CC=O 424.4, H-H in [H][H] 435.4; ΔH 901.6 - 859.8 = 41.8 kJ/mol